Conformers (calculated, gas phase, atoms numbered as in the SMILES, hydrogens last, ±0.4 kJ/mol):

CS(=O)(=O)COC(=O)c1cccc(N)c1

conformer: shape | relative energy (kJ/mol)
- 1: C1-S2-C5-O6 67°; S2-C5-O6-C7 -98°; C5-O6-C7-O8 -1°; O6-C7-C9-C10 177°; C12-C13-N14-H24 27° | 0.0
- 2: C1-S2-C5-O6 64°; S2-C5-O6-C7 -99°; C5-O6-C7-O8 0°; O6-C7-C9-C10 -5°; C12-C13-N14-H24 158° | 0.3
- 3: C1-S2-C5-O6 67°; S2-C5-O6-C7 -97°; C5-O6-C7-O8 0°; O6-C7-C9-C10 -3°; C12-C13-N14-H24 -27° | 0.4
- 4: C1-S2-C5-O6 61°; S2-C5-O6-C7 -175°; C5-O6-C7-O8 1°; O6-C7-C9-C10 -174°; C12-C13-N14-H24 -157° | 5.4

CS(=O)(=O)c1cccc(C(=O)OCC=O)c1

- 1: C1-S2-C5-C6 94°; C8-C9-C10-O11 -5°; C9-C10-O12-C13 174°; C10-O12-C13-C14 -76°; O12-C13-C14-O15 1° | 0.0
- 2: C1-S2-C5-C6 -97°; C8-C9-C10-O11 173°; C9-C10-O12-C13 174°; C10-O12-C13-C14 -75°; O12-C13-C14-O15 0° | 1.7
- 3: C1-S2-C5-C6 -92°; C8-C9-C10-O11 1°; C9-C10-O12-C13 174°; C10-O12-C13-C14 -73°; O12-C13-C14-O15 0° | 2.0
- 4: C1-S2-C5-C6 -87°; C8-C9-C10-O11 2°; C9-C10-O12-C13 175°; C10-O12-C13-C14 -74°; O12-C13-C14-O15 0° | 2.0
- 5: C1-S2-C5-C6 96°; C8-C9-C10-O11 179°; C9-C10-O12-C13 175°; C10-O12-C13-C14 -75°; O12-C13-C14-O15 -1° | 3.4

CS(=O)(=O)c1cccc(C(=O)OCCN)c1

- 1: C1-S2-C5-C6 -87°; C8-C9-C10-O11 4°; C9-C10-O12-C13 -178°; C10-O12-C13-C14 -178°; O12-C13-C14-N15 -64° | 0.0
- 2: C1-S2-C5-C6 98°; C8-C9-C10-O11 -175°; C9-C10-O12-C13 180°; C10-O12-C13-C14 -85°; O12-C13-C14-N15 -61° | 2.7
- 3: C1-S2-C5-C6 -97°; C8-C9-C10-O11 178°; C9-C10-O12-C13 180°; C10-O12-C13-C14 179°; O12-C13-C14-N15 65° | 2.7
- 4: C1-S2-C5-C6 -97°; C8-C9-C10-O11 177°; C9-C10-O12-C13 -180°; C10-O12-C13-C14 -179°; O12-C13-C14-N15 63° | 3.4

CS(=O)(=O)c1cccc(C(=O)OC[N+](=O)[O-])c1

- 1: C1-S2-C5-C6 92°; C8-C9-C10-O11 -4°; C9-C10-O12-C13 175°; C10-O12-C13-N14 -79°; O12-C13-N14-O15 2° | 0.0
- 2: C1-S2-C5-C6 88°; C8-C9-C10-O11 -2°; C9-C10-O12-C13 177°; C10-O12-C13-N14 -80°; O12-C13-N14-O15 3° | 0.1
- 3: C1-S2-C5-C6 -96°; C8-C9-C10-O11 173°; C9-C10-O12-C13 174°; C10-O12-C13-N14 -79°; O12-C13-N14-O15 -177° | 1.9
- 4: C1-S2-C5-C6 -89°; C8-C9-C10-O11 2°; C9-C10-O12-C13 175°; C10-O12-C13-N14 -78°; O12-C13-N14-O15 3° | 2.3

CSCOC(=O)c1cccc(-c2ccccc2)c1

- 1: C1-S2-C3-O4 85°; S2-C3-O4-C5 -94°; C3-O4-C5-O6 0°; O4-C5-C7-C8 179°; C10-C11-C12-C13 -38° | 0.0
- 2: C1-S2-C3-O4 -76°; S2-C3-O4-C5 101°; C3-O4-C5-O6 0°; O4-C5-C7-C8 4°; C10-C11-C12-C13 -142° | 0.0
- 3: C1-S2-C3-O4 -70°; S2-C3-O4-C5 -86°; C3-O4-C5-O6 -3°; O4-C5-C7-C8 177°; C10-C11-C12-C13 -39° | 0.1
- 4: C1-S2-C3-O4 -71°; S2-C3-O4-C5 -83°; C3-O4-C5-O6 -4°; O4-C5-C7-C8 -177°; C10-C11-C12-C13 142° | 0.1
- 5: C1-S2-C3-O4 72°; S2-C3-O4-C5 -105°; C3-O4-C5-O6 -4°; O4-C5-C7-C8 176°; C10-C11-C12-C13 -142° | 0.4

CSCOC(=O)c1cccc(Br)c1

- 1: C1-S2-C3-O4 70°; S2-C3-O4-C5 84°; C3-O4-C5-O6 5°; O4-C5-C7-C8 -180° | 0.0
- 2: C1-S2-C3-O4 -75°; S2-C3-O4-C5 101°; C3-O4-C5-O6 2°; O4-C5-C7-C8 -176° | 0.6
- 3: C1-S2-C3-O4 -77°; S2-C3-O4-C5 99°; C3-O4-C5-O6 1°; O4-C5-C7-C8 1° | 0.8
- 4: C1-S2-C3-O4 -69°; S2-C3-O4-C5 -176°; C3-O4-C5-O6 1°; O4-C5-C7-C8 180° | 2.9
- 5: C1-S2-C3-O4 -69°; S2-C3-O4-C5 178°; C3-O4-C5-O6 2°; O4-C5-C7-C8 -2° | 3.4